Effects of one substituent, computed (gas phase, 298.15 K, machine-learned potential, ±0.5 kcal/mol):

Bond dissociation enthalpy

substituent: molecule, product, bond dissociation enthalpy (kcal/mol)
- H: CCc1cccc(OC)c1, C[CH]c1cccc(OC)c1 + [H], 87.2
- dimethylamino: COc1cccc(CCN(C)C)c1, COc1cccc([CH]CN(C)C)c1 + [H], 87.2
- methylthio: COc1cccc(CCSC)c1, COc1cccc([CH]CSC)c1 + [H], 87.6
- acetyl: COc1cccc(CCC(C)=O)c1, COc1cccc([CH]CC(C)=O)c1 + [H], 87.8
- carbamoyl: COc1cccc(CCC(N)=O)c1, COc1cccc([CH]CC(N)=O)c1 + [H], 87.9
- chloro: COc1cccc(CCCl)c1, COc1cccc([CH]CCl)c1 + [H], 87.9
- ethyl: CCCCc1cccc(OC)c1, CCC[CH]c1cccc(OC)c1 + [H], 87.9
- methyl: CCCc1cccc(OC)c1, CC[CH]c1cccc(OC)c1 + [H], 87.9
- vinyl: C=CCCc1cccc(OC)c1, C=CC[CH]c1cccc(OC)c1 + [H], 88.1
- aminomethyl: COc1cccc(CCCN)c1, COc1cccc([CH]CCN)c1 + [H], 88.3
- methylsulfonyl: COc1cccc(CCS(C)(=O)=O)c1, COc1cccc([CH]CS(C)(=O)=O)c1 + [H], 88.5
- methoxycarbonyl: COC(=O)CCc1cccc(OC)c1, COC(=O)C[CH]c1cccc(OC)c1 + [H], 88.5
- benzyl: COc1cccc(CCCc2ccccc2)c1, COc1cccc([CH]CCc2ccccc2)c1 + [H], 88.6
- acetoxy: COc1cccc(CCOC(C)=O)c1, COc1cccc([CH]COC(C)=O)c1 + [H], 88.9
- ethynyl: C#CCCc1cccc(OC)c1, C#CC[CH]c1cccc(OC)c1 + [H], 89.0
- fluoro: COc1cccc(CCF)c1, COc1cccc([CH]CF)c1 + [H], 89.3
- phenyl: COc1cccc(CCc2ccccc2)c1, COc1cccc([CH]Cc2ccccc2)c1 + [H], 89.6
- cyano: COc1cccc(CCC#N)c1, COc1cccc([CH]CC#N)c1 + [H], 89.6
- amino: COc1cccc(CCN)c1, COc1cccc([CH]CN)c1 + [H], 89.7
- acetamido: COc1cccc(CCNC(C)=O)c1, COc1cccc([CH]CNC(C)=O)c1 + [H], 90.8

- H: C#CCOC(=O)CN, C#CCOC(=O)C[NH] + [H], 100.8
- isopropyl: C#CCOC(=O)C(N)C(C)C, C#CCOC(=O)C([NH])C(C)C + [H], 100.9
- ethyl: C#CCOC(=O)C(N)CC, C#CCOC(=O)C([NH])CC + [H], 101.2
- methyl: C#CCOC(=O)C(C)N, C#CCOC(=O)C(C)[NH] + [H], 101.3
- methylthio: C#CCOC(=O)C(N)SC, C#CCOC(=O)C([NH])SC + [H], 101.3
- aminomethyl: C#CCOC(=O)C(N)CN, C#CCOC(=O)C([NH])CN + [H], 101.7
- carbamoyl: C#CCOC(=O)C(N)C(N)=O, C#CCOC(=O)C([NH])C(N)=O + [H], 102.0
- vinyl: C#CCOC(=O)C(N)C=C, C#CCOC(=O)C([NH])C=C + [H], 102.3
- hydroxymethyl: C#CCOC(=O)C(N)CO, C#CCOC(=O)C([NH])CO + [H], 102.4
- amino: C#CCOC(=O)C(N)N, C#CCOC(=O)C([NH])N + [H], 102.6
- formyl: C#CCOC(=O)C(N)C=O, C#CCOC(=O)C([NH])C=O + [H], 102.8
- acetyl: C#CCOC(=O)C(N)C(C)=O, C#CCOC(=O)C([NH])C(C)=O + [H], 102.9
- dimethylamino: C#CCOC(=O)C(N)N(C)C, C#CCOC(=O)C([NH])N(C)C + [H], 102.9
- ethynyl: C#CCOC(=O)C(N)C#C, C#CCOC(=O)C([NH])C#C + [H], 102.9
- hydroxy: C#CCOC(=O)C(N)O, C#CCOC(=O)C([NH])O + [H], 103.0
- cyano: C#CCOC(=O)C(N)C#N, C#CCOC(=O)C([NH])C#N + [H], 103.2
- methoxy: C#CCOC(=O)C(N)OC, C#CCOC(=O)C([NH])OC + [H], 103.7
- methylsulfonyl: C#CCOC(=O)C(N)S(C)(=O)=O, C#CCOC(=O)C([NH])S(C)(=O)=O + [H], 104.0
- fluoro: C#CCOC(=O)C(N)F, C#CCOC(=O)C([NH])F + [H], 106.3
- nitro: C#CCOC(=O)C(N)[N+](=O)[O-], C#CCOC(=O)C([NH])[N+](=O)[O-] + [H], 107.2

Deprotonation enthalpy

substituent: molecule, product, deprotonation enthalpy (kcal/mol)
- methylsulfonyl: CS(=O)(=O)CNS(=O)(=O)CC(=O)O, CS(=O)(=O)C[N-]S(=O)(=O)CC(=O)O, 317.4
- chloro: O=C(O)CS(=O)(=O)NCCl, O=C(O)CS(=O)(=O)[N-]CCl, 320.6
- hydroxymethyl: O=C(O)CS(=O)(=O)NCCO, O=C(O)CS(=O)(=O)[N-]CCO, 325.1
- acetoxy: CC(=O)OCNS(=O)(=O)CC(=O)O, CC(=O)OC[N-]S(=O)(=O)CC(=O)O, 325.2
- nitro: O=C(O)CS(=O)(=O)NC[N+](=O)[O-], O=C(O)CS(=O)(=O)[N-]C[N+](=O)[O-], 326.2
- amino: NCNS(=O)(=O)CC(=O)O, NC[N-]S(=O)(=O)CC(=O)O, 327.1
- hydroxy: O=C(O)CS(=O)(=O)NCO, O=C(O)CS(=O)(=O)[N-]CO, 327.4
- aminomethyl: NCCNS(=O)(=O)CC(=O)O, NCC[N-]S(=O)(=O)CC(=O)O, 327.6
- ethynyl: C#CCNS(=O)(=O)CC(=O)O, C#CC[N-]S(=O)(=O)CC(=O)O, 328.3
- acetamido: CC(=O)NCNS(=O)(=O)CC(=O)O, CC(=O)NC[N-]S(=O)(=O)CC(=O)O, 328.4
- carboxy: O=C(O)CNS(=O)(=O)CC(=O)O, O=C(O)C[N-]S(=O)(=O)CC(=O)O, 328.7
- carbamoyl: NC(=O)CNS(=O)(=O)CC(=O)O, NC(=O)C[N-]S(=O)(=O)CC(=O)O, 330.3
- methyl: CCNS(=O)(=O)CC(=O)O, CC[N-]S(=O)(=O)CC(=O)O, 331.5
- H: CNS(=O)(=O)CC(=O)O, C[N-]S(=O)(=O)CC(=O)O, 331.7
- mercapto: O=C(O)CS(=O)(=O)NCS, O=C(O)CS(=O)(=O)[N-]CS, 334.7
- formyl: O=CCNS(=O)(=O)CC(=O)O, O=CC[N-]S(=O)(=O)CC(=O)O, 335.2
- benzyl: O=C(O)CS(=O)(=O)NCCc1ccccc1, O=C(O)CS(=O)(=O)[N-]CCc1ccccc1, 337.5
- vinyl: C=CCNS(=O)(=O)CC(=O)O, C=CC[N-]S(=O)(=O)CC(=O)O, 340.5
- methoxycarbonyl: COC(=O)CNS(=O)(=O)CC(=O)O, COC(=O)C[N-]S(=O)(=O)CC(=O)O, 341.2
- ethyl: CCCNS(=O)(=O)CC(=O)O, CCC[N-]S(=O)(=O)CC(=O)O, 341.9